## Bond dissociation enthalpies, computed (gas phase, 298.15 K, some bonds left out, machine-learned potential, ±0.02 eV)

### CS(=O)(=O)N1CCN=N1

bond: radicals formed, bond dissociation enthalpy (eV)
- N-S: C[S](=O)=O + C1CN=N[N]1, 2.692
- C-S: [CH3] + O=[S](=O)N1CCN=N1, 3.300
- C-H: CS(=O)(=O)N1C[CH]N=N1 + [H], 3.633
- C-H: CS(=O)(=O)N1[CH]CN=N1 + [H], 4.072
- C-H: [CH2]S(=O)(=O)N1CCN=N1 + [H], 4.540

### CS(=O)C1CN=NN1

- C-S: C[S]=O + [CH]1CN=NN1, 1.964
- C-S: [CH3] + O=[S]C1CN=NN1, 2.381
- C-H: CS(=O)[C]1CN=NN1 + [H], 3.944
- N-H: CS(=O)C1CN=N[N]1 + [H], 4.045
- C-H: [CH2]S(=O)C1CN=NN1 + [H], 4.372

### CSN1CCN=N1

- N-S: C[S] + C1CN=N[N]1, 2.444
- C-S: [CH3] + [S]N1CCN=N1, 2.618
- C-H: CSN1C[CH]N=N1 + [H], 3.564
- C-H: CSN1[CH]CN=N1 + [H], 3.938
- C-H: [CH2]SN1CCN=N1 + [H], 4.124

### ClC1CN=NN1

- C-Cl: [Cl] + [CH]1CN=NN1, 3.393
- C-H: ClC1[CH]N=NN1 + [H], 3.648
- C-H: Cl[C]1CN=NN1 + [H], 4.147
- N-H: ClC1CN=N[N]1 + [H], 4.306

### ClCN1CCN=N1

- C-Cl: [Cl] + [CH2]N1CCN=N1, 3.435
- C-N: [CH2]Cl + C1CN=N[N]1, 3.436
- C-H: ClCN1C[CH]N=N1 + [H], 3.608
- C-H: ClCN1[CH]CN=N1 + [H], 4.029
- C-H: Cl[CH]N1CCN=N1 + [H], 4.173

### Clc1ccc(N2CCN=N2)cc1

- C-H: Clc1ccc(N2C[CH]N=N2)cc1 + [H], 3.481
- C-H: Clc1ccc(N2[CH]CN=N2)cc1 + [H], 3.897
- C-N: Clc1cc[c]cc1 + C1CN=N[N]1, 4.080
- C-Cl: [Cl] + [c]1ccc(N2CCN=N2)cc1, 4.227
- C-H: Clc1[c]cc(N2CCN=N2)cc1 + [H], 4.960
- C-H: Clc1c[c]c(N2CCN=N2)cc1 + [H], 4.964

### FC(F)(F)C1CN=NN1

- C-H: FC(F)(F)C1[CH]N=NN1 + [H], 3.682
- C-C: F[C](F)F + [CH]1CN=NN1, 3.885
- C-H: FC(F)(F)[C]1CN=NN1 + [H], 3.991
- N-H: FC(F)(F)C1CN=N[N]1 + [H], 4.144
- C-F: [F] + F[C](F)C1CN=NN1, 5.510

### FC(F)C1CN=NN1

- C-H: FC(F)C1[CH]N=NN1 + [H], 3.641
- C-C: F[CH]F + [CH]1CN=NN1, 3.723
- C-H: FC(F)[C]1CN=NN1 + [H], 3.993
- N-H: FC(F)C1CN=N[N]1 + [H], 4.095
- C-H: F[C](F)C1CN=NN1 + [H], 4.441
- C-F: [F] + F[CH]C1CN=NN1, 5.241